**Computed enthalpies of homolysis (isolated molecules, 298.15 K, some bonds left out, ±0.6 kcal/mol)**

CC(=O)CCc1cccc(C(=O)O)c1:

bond: radicals formed, enthalpy of homolysis (kcal/mol)
- C-C: methyl radical ([CH3]) + O=[C]CCc1cccc(C(=O)O)c1, 85.2
- C-C: acetyl radical (C[C]=O) + [CH2]Cc1cccc(C(=O)O)c1, 84.9
- C-C: [CH2]C(C)=O + [CH2]c1cccc(C(=O)O)c1, 73.2
- C-C: [CH2]CC(C)=O + O=C(O)c1c[c]ccc1, 104.0
- C-C: CC(=O)CCc1c[c]ccc1 + O=[C]O, 107.2
- C-O: CC(=O)CCc1cccc([C]=O)c1 + hydroxyl radical ([OH]), 109.5
- C-H: [CH2]C(=O)CCc1cccc(C(=O)O)c1 + hydrogen atom ([H]), 96.6
- C-H: CC(=O)[CH]Cc1cccc(C(=O)O)c1 + hydrogen atom ([H]), 92.3
- C-H: CC(=O)C[CH]c1cccc(C(=O)O)c1 + hydrogen atom ([H]), 89.1
- C-H: CC(=O)CCc1[c]ccc(C(=O)O)c1 + hydrogen atom ([H]), 113.4
- C-H: CC(=O)CCc1c[c]cc(C(=O)O)c1 + hydrogen atom ([H]), 112.9
- C-H: CC(=O)CCc1cc[c]c(C(=O)O)c1 + hydrogen atom ([H]), 114.0
- O-H: CC(=O)CCc1cccc(C([O])=O)c1 + hydrogen atom ([H]), 109.3
- C-H: CC(=O)CCc1[c]c(C(=O)O)ccc1 + hydrogen atom ([H]), 113.5

CC(=O)CCc1cccc(C=O)c1:

- C-C: methyl radical ([CH3]) + O=[C]CCc1cccc(C=O)c1, 85.3
- C-C: acetyl radical (C[C]=O) + [CH2]Cc1cccc(C=O)c1, 85.0
- C-C: [CH2]C(C)=O + [CH2]c1cccc(C=O)c1, 73.1
- C-C: [CH2]CC(C)=O + O=Cc1c[c]ccc1, 103.9
- C-C: CC(=O)CCc1c[c]ccc1 + formyl radical ([CH]=O), 99.5
- C-H: [CH2]C(=O)CCc1cccc(C=O)c1 + hydrogen atom ([H]), 96.4
- C-H: CC(=O)[CH]Cc1cccc(C=O)c1 + hydrogen atom ([H]), 92.2
- C-H: CC(=O)C[CH]c1cccc(C=O)c1 + hydrogen atom ([H]), 88.9
- C-H: CC(=O)CCc1[c]ccc(C=O)c1 + hydrogen atom ([H]), 112.6
- C-H: CC(=O)CCc1c[c]cc(C=O)c1 + hydrogen atom ([H]), 112.8
- C-H: CC(=O)CCc1cc[c]c(C=O)c1 + hydrogen atom ([H]), 113.5
- C-H: CC(=O)CCc1cccc([C]=O)c1 + hydrogen atom ([H]), 91.0
- C-H: CC(=O)CCc1[c]c(C=O)ccc1 + hydrogen atom ([H]), 113.3

CC(=O)CCc1cccc(Cl)c1:

- C-C: methyl radical ([CH3]) + O=[C]CCc1cccc(Cl)c1, 85.0
- C-C: acetyl radical (C[C]=O) + [CH2]Cc1cccc(Cl)c1, 84.6
- C-C: [CH2]C(C)=O + [CH2]c1cccc(Cl)c1, 72.7
- C-C: [CH2]CC(C)=O + Clc1c[c]ccc1, 103.6
- C-Cl: CC(=O)CCc1c[c]ccc1 + chlorine atom ([Cl]), 97.0
- C-H: [CH2]C(=O)CCc1cccc(Cl)c1 + hydrogen atom ([H]), 96.5
- C-H: CC(=O)[CH]Cc1cccc(Cl)c1 + hydrogen atom ([H]), 92.3
- C-H: CC(=O)C[CH]c1cccc(Cl)c1 + hydrogen atom ([H]), 88.5
- C-H: CC(=O)CCc1[c]ccc(Cl)c1 + hydrogen atom ([H]), 113.1
- C-H: CC(=O)CCc1c[c]cc(Cl)c1 + hydrogen atom ([H]), 112.7
- C-H: CC(=O)CCc1cc[c]c(Cl)c1 + hydrogen atom ([H]), 114.6
- C-H: CC(=O)CCc1[c]c(Cl)ccc1 + hydrogen atom ([H]), 114.0

CC(=O)CCc1cccc(OC(C)=O)c1:

- C-C: methyl radical ([CH3]) + CC(=O)Oc1cccc(CC[C]=O)c1, 84.9
- C-C: acetyl radical (C[C]=O) + [CH2]Cc1cccc(OC(C)=O)c1, 84.9
- C-C: [CH2]C(C)=O + [CH2]c1cccc(OC(C)=O)c1, 73.1
- C-C: [CH2]CC(C)=O + CC(=O)Oc1c[c]ccc1, 104.0
- C-O: CC(=O)CCc1c[c]ccc1 + CC([O])=O, 100.4
- C-O: CC(=O)CCc1cccc([O])c1 + acetyl radical (C[C]=O), 76.1
- C-C: CC(=O)CCc1cccc(O[C]=O)c1 + methyl radical ([CH3]), 93.3
- C-H: [CH2]C(=O)CCc1cccc(OC(C)=O)c1 + hydrogen atom ([H]), 95.9
- C-H: CC(=O)[CH]Cc1cccc(OC(C)=O)c1 + hydrogen atom ([H]), 92.3
- C-H: CC(=O)C[CH]c1cccc(OC(C)=O)c1 + hydrogen atom ([H]), 88.5
- C-H: CC(=O)CCc1[c]ccc(OC(C)=O)c1 + hydrogen atom ([H]), 113.7
- C-H: CC(=O)CCc1c[c]cc(OC(C)=O)c1 + hydrogen atom ([H]), 113.0
- C-H: CC(=O)CCc1cc[c]c(OC(C)=O)c1 + hydrogen atom ([H]), 114.4
- C-H: [CH2]C(=O)Oc1cccc(CCC(C)=O)c1 + hydrogen atom ([H]), 98.5
- C-H: CC(=O)CCc1[c]c(OC(C)=O)ccc1 + hydrogen atom ([H]), 112.5

CC(=O)CCc1cccc(P(C)C)c1:

- C-C: methyl radical ([CH3]) + CP(C)c1cccc(CC[C]=O)c1, 85.0
- C-C: acetyl radical (C[C]=O) + [CH2]Cc1cccc(P(C)C)c1, 84.9
- C-C: [CH2]C(C)=O + [CH2]c1cccc(P(C)C)c1, 72.8
- C-C: [CH2]CC(C)=O + CP(C)c1c[c]ccc1, 103.1
- C-P: CC(=O)CCc1c[c]ccc1 + C[P]C, 85.3
- C-P: C[P]c1cccc(CCC(C)=O)c1 + methyl radical ([CH3]), 70.0
- C-H: [CH2]C(=O)CCc1cccc(P(C)C)c1 + hydrogen atom ([H]), 96.3
- C-H: CC(=O)[CH]Cc1cccc(P(C)C)c1 + hydrogen atom ([H]), 92.0
- C-H: CC(=O)C[CH]c1cccc(P(C)C)c1 + hydrogen atom ([H]), 89.1
- C-H: CC(=O)CCc1[c]ccc(P(C)C)c1 + hydrogen atom ([H]), 112.4
- C-H: CC(=O)CCc1c[c]cc(P(C)C)c1 + hydrogen atom ([H]), 112.1
- C-H: CC(=O)CCc1cc[c]c(P(C)C)c1 + hydrogen atom ([H]), 111.7
- C-H: [CH2]P(C)c1cccc(CCC(C)=O)c1 + hydrogen atom ([H]), 97.3
- C-H: CC(=O)CCc1[c]c(P(C)C)ccc1 + hydrogen atom ([H]), 111.7

CC(=O)Cc1cccc(CC(F)(F)F)c1:

- C-C: methyl radical ([CH3]) + O=[C]Cc1cccc(CC(F)(F)F)c1, 84.9
- C-C: acetyl radical (C[C]=O) + [CH2]c1cccc(CC(F)(F)F)c1, 71.3
- C-C: [CH2]C(C)=O + FC(F)(F)Cc1c[c]ccc1, 97.3
- C-C: CC(=O)Cc1c[c]ccc1 + [CH2]C(F)(F)F, 105.7
- C-C: [CH2]c1cccc(CC(C)=O)c1 + F[C](F)F, 88.6
- C-F: CC(=O)Cc1cccc(C[C](F)F)c1 + fluorine atom ([F]), 127.7
- C-H: [CH2]C(=O)Cc1cccc(CC(F)(F)F)c1 + hydrogen atom ([H]), 96.2
- C-H: CC(=O)[CH]c1cccc(CC(F)(F)F)c1 + hydrogen atom ([H]), 84.0
- C-H: CC(=O)Cc1[c]ccc(CC(F)(F)F)c1 + hydrogen atom ([H]), 113.1
- C-H: CC(=O)Cc1c[c]cc(CC(F)(F)F)c1 + hydrogen atom ([H]), 113.0
- C-H: CC(=O)Cc1cc[c]c(CC(F)(F)F)c1 + hydrogen atom ([H]), 113.4
- C-H: CC(=O)Cc1cccc([CH]C(F)(F)F)c1 + hydrogen atom ([H]), 91.8
- C-H: CC(=O)Cc1[c]c(CC(F)(F)F)ccc1 + hydrogen atom ([H]), 113.0

CC(=O)Cc1cccc(OC(C)=O)c1:

- C-C: methyl radical ([CH3]) + CC(=O)Oc1cccc(C[C]=O)c1, 85.5
- C-C: acetyl radical (C[C]=O) + [CH2]c1cccc(OC(C)=O)c1, 71.8
- C-C: [CH2]C(C)=O + CC(=O)Oc1c[c]ccc1, 97.8
- C-O: CC(=O)Cc1c[c]ccc1 + CC([O])=O, 100.6
- C-O: CC(=O)Cc1cccc([O])c1 + acetyl radical (C[C]=O), 76.7
- C-C: CC(=O)Cc1cccc(O[C]=O)c1 + methyl radical ([CH3]), 93.8
- C-H: [CH2]C(=O)Cc1cccc(OC(C)=O)c1 + hydrogen atom ([H]), 96.1
- C-H: CC(=O)[CH]c1cccc(OC(C)=O)c1 + hydrogen atom ([H]), 84.3
- C-H: CC(=O)Cc1[c]ccc(OC(C)=O)c1 + hydrogen atom ([H]), 113.9
- C-H: CC(=O)Cc1c[c]cc(OC(C)=O)c1 + hydrogen atom ([H]), 113.0
- C-H: CC(=O)Cc1cc[c]c(OC(C)=O)c1 + hydrogen atom ([H]), 114.7
- C-H: [CH2]C(=O)Oc1cccc(CC(C)=O)c1 + hydrogen atom ([H]), 98.5
- C-H: CC(=O)Cc1[c]c(OC(C)=O)ccc1 + hydrogen atom ([H]), 113.4

CC(=O)NCc1cccc(C(=O)OO)c1:

- C-C: methyl radical ([CH3]) + O=[C]NCc1cccc(C(=O)OO)c1, 89.0
- C-N: acetyl radical (C[C]=O) + [NH]Cc1cccc(C(=O)OO)c1, 96.5
- C-N: CC([NH])=O + [CH2]c1cccc(C(=O)OO)c1, 83.8
- C-C: [CH2]NC(C)=O + O=C(OO)c1c[c]ccc1, 97.2
- C-O: CC(=O)NCc1cccc([C]=O)c1 + [O]O, 82.3
- O-O: CC(=O)NCc1cccc(C([O])=O)c1 + hydroxyl radical ([OH]), 45.4
- C-H: [CH2]C(=O)NCc1cccc(C(=O)OO)c1 + hydrogen atom ([H]), 98.5
- N-H: CC(=O)[N]Cc1cccc(C(=O)OO)c1 + hydrogen atom ([H]), 108.2
- C-H: CC(=O)N[CH]c1cccc(C(=O)OO)c1 + hydrogen atom ([H]), 82.5
- C-H: CC(=O)NCc1[c]ccc(C(=O)OO)c1 + hydrogen atom ([H]), 113.4
- C-H: CC(=O)NCc1c[c]cc(C(=O)OO)c1 + hydrogen atom ([H]), 113.2
- C-H: CC(=O)NCc1cc[c]c(C(=O)OO)c1 + hydrogen atom ([H]), 114.1
- O-H: CC(=O)NCc1cccc(C(=O)O[O])c1 + hydrogen atom ([H]), 97.2
- C-H: CC(=O)NCc1[c]c(C(=O)OO)ccc1 + hydrogen atom ([H]), 113.6